Conformers of O=C(O)C[C@@H](CO)Cc1ccc(Cl)cc1 (calculated, isolated molecules, atoms numbered as in the SMILES, hydrogens last, ±0.4 kJ/mol)

conformer	shape	energy above the lowest (kJ/mol)
1	O1-C2-O3-H16 0°; O1-C2-C4-C5 -85°; C2-C4-C5-C6 47°; C4-C5-C6-O7 54°; C5-C6-O7-H22 -82°; hydrogen bond O7-H···O1 2.20 Å	0.00
2	O1-C2-O3-H16 0°; O1-C2-C4-C5 9°; C2-C4-C5-C6 70°; C4-C5-C6-O7 64°; C5-C6-O7-H22 -174°	2.74
3	O1-C2-O3-H16 0°; O1-C2-C4-C5 83°; C2-C4-C5-C6 53°; C4-C5-C6-O7 58°; C5-C6-O7-H22 -82°	3.99
4	O1-C2-O3-H16 0°; O1-C2-C4-C5 78°; C2-C4-C5-C6 -52°; C4-C5-C6-O7 -47°; C5-C6-O7-H22 81°; hydrogen bond O7-H···O1 2.13 Å	4.28
5	O1-C2-O3-H16 -1°; O1-C2-C4-C5 -9°; C2-C4-C5-C6 166°; C4-C5-C6-O7 -60°; C5-C6-O7-H22 -174°	4.34